Calculated isomers (gas phase, 298.15 K)

C4H5P (±0.15 kcal/mol):

isomer	enthalpy above the lowest of these (kcal/mol)
C#C/C=C\P	0.0
C#C/C=C/P	0.8

C13H19N (±0.2 kcal/mol):

isomer	enthalpy above the lowest of these (kcal/mol)
CC(C)(C)[C@@H]1CC[C@H]1c1ccncc1	0.0
CC(C)(C)[C@@H]1CC[C@@H]1c1ccncc1	4.0

C5H9NO2 (±0.18 kcal/mol):

isomer	enthalpy above the lowest of these (kcal/mol)
CC(=O)O[C@@H]1N[C@@H]1C	0.0
CC(=O)O[C@@H]1N[C@H]1C	0.2

C5H10ClNO (±0.4 kcal/mol):

isomer	enthalpy above the lowest of these (kcal/mol)
CCC[C@@H](Cl)C(N)=O	0.0
NC[C@@H](CCl)CC=O	23.6
NCC[C@@H](Cl)CC=O	23.7
NCC[C@@H](C=O)CCl	25.4
NC[C@@H](CCl)[C@H]1CO1	47.2